Reaction enthalpies from bond strengths, calculated (isolated molecules, 298.15 K, bond dissociation enthalpies in kcal/mol, from a machine-learned potential, ±0.5 kcal/mol)

CSC1CCN(C)C1 + S → CS + CSC1CCNC1: ΔH 2.3 kcal/mol
  broken: C-N in CSC1CCN(C)C1 77.8, S-H in S 90.9
  formed: C-S in CS 74.4, N-H in CSC1CCNC1 92.0